Enthalpies of isomers (calculated, gas phase, 298.15 K)

C6H11BN2O2 (±0.5 kcal/mol):

isomer: relative enthalpy (kcal/mol)
N#C[C@@](N)(CB(O)O)C1CC1: 7.2
C=C(C)[C@@](N)(C#N)CB(O)O: 0.0

C11H15NO2S (±0.7 kcal/mol):

C=CCNS(=O)(=O)c1cccc(CC)c1: 32.5
CS(=O)(=O)c1cc(CN)ccc1C1CC1: 42.0
CS(=O)(=O)CNc1cccc(C2CC2)c1: 41.3
O=C[C@@H](SC1(CO)CCC1)c1ccc[nH]1: 44.6
O=C(O)[C@@H]1C[C@@H]1C#CN1CCCSCC1: 70.1
CC(=O)Oc1cc(S)cc(C(C)(C)C)n1: 0.0
CC(=O)Oc1cc(S)nc(C(C)(C)C)c1: 0.8
Cc1cccc(S(=O)(=O)NCC2CC2)c1: 37.5
C=Cc1cccc(S(=O)(=O)NCCC)c1: 30.4
CS(=O)(=O)c1cccc(NCC2CC2)c1: 42.0
CCc1cc(C2CC2)nc(S(C)(=O)=O)c1: 36.2
CCNS(=O)(=O)c1cccc(C2CC2)c1: 37.1

C12H19FN2O2 (±0.3 kcal/mol):

F[C@@H]1CC[C@H](/N=C/[C@@H]2CO[C@@H]3COCN[C@@H]23)C1: 4.9
F[C@@H]1CC[C@@H](/N=C\[C@H]2CO[C@H]3COCN[C@H]32)C1: 4.3
F[C@@H]1CC[C@H](/N=C/[C@@H]2CO[C@@H]3COCN[C@H]23)C1: 3.1
F[C@@H]1CC[C@@H](/N=C/[C@@H]2CO[C@@H]3COCN[C@H]23)C1: 0.0